Heats of reaction, computed (gas phase, 298.15 K, machine-learned potential, ±3 kJ/mol):

reaction: type; heat of reaction (kJ/mol); ΔG (kJ/mol); log10 K
- CC(C)(CF)S(C)(=O)=O + ClCl → CC(C)(C(F)Cl)S(C)(=O)=O + Cl: chlorination of a saturated carbon; -123; -119; 20.9
- CC(C)(CF)S(C)(=O)=O + C → CC(C)S(C)(=O)=O + CCF: exchange of groups with methane; 16; 5; -0.8
- CC(C)(CF)S(C)(=O)=O + ClCl → CC(C)(CF)S(=O)(=O)CCl + Cl: chlorination of a saturated carbon; -90; -87; 15.2
- CC(C)(CF)[N+](=O)[O-] + ClCl → CC(C)(C(F)Cl)[N+](=O)[O-] + Cl: chlorination of a saturated carbon; -122; -119; 20.8
- CC(C)(CF)[N+](=O)[O-] + 3 [H][H] → CC(C)(N)CF + 2 O: reduction of the nitro group with hydrogen; -440; -426; 74.6
- CC(C)(CF)[N+](=O)[O-] + ClCl → CC(CF)(CCl)[N+](=O)[O-] + Cl: chlorination of a saturated carbon; -109; -106; 18.6
- CC(C)(CF)[N+](=O)[O-] + C → CC(C)(C)[N+](=O)[O-] + CF: exchange of groups with methane; 15; 10; -1.8
- CC(C)(CN)C(=O)O + CO → COC(=O)C(C)(C)CN + O: esterification with methanol; -18; -15; 2.6
- CC(C)(CN)C(=O)O + ClCl → CC(C)(C(=O)O)C(N)Cl + Cl: chlorination of a saturated carbon; -140; -137; 24.1
- CC(C)(CN)C(=O)O + C → CC(C)(C)CN + O=CO: exchange of groups with methane; 43; 32; -5.7
- CC(C)(CN)C(=O)O → CC(C)CN + O=C=O: loss of carbon dioxide; -15; -64; 11.3
- CC(C)(CN)C(=O)O + ClCl → CC(CN)(CCl)C(=O)O + Cl: chlorination of a saturated carbon; -117; -114; 20.0
- CC(C)(CN)C(=O)O + CN → CNC(=O)C(C)(C)CN + O: condensation of the acid with methylamine; -30; -28; 4.8
- CC(C)(CN)C(F)(F)F + C → CC + CC(CN)C(F)(F)F: exchange of groups with methane; 20; 14; -2.4
- CC(C)(CN)C(F)(F)F + ClCl → CC(C)(C(N)Cl)C(F)(F)F + Cl: chlorination of a saturated carbon; -134; -130; 22.8
- CC(C)(CN)C(F)(F)F + C → CC(C)(C)C(F)(F)F + CN: exchange of groups with methane; 14; 8; -1.4
- CC(C)(CN)C(F)(F)F + ClCl → CC(CN)(CCl)C(F)(F)F + Cl: chlorination of a saturated carbon; -112; -109; 19.1
- CC(C)(CN)C(N)=O + ClCl → CC(C)(C(N)=O)C(N)Cl + Cl: chlorination of a saturated carbon; -137; -133; 23.3
- CC(C)(CN)C(N)=O + ClCl → CC(CN)(CCl)C(N)=O + Cl: chlorination of a saturated carbon; -122; -119; 20.9
- CC(C)(CN)C(N)=O + O → CC(C)(CN)C(=O)O + N: hydrolysis of the C(=O)-N bond; 6; 7; -1.2
- CC(C)(CN)C(N)=O + C → CC(C)(C)C(N)=O + CN: exchange of groups with methane; 33; 18; -3.1
- CC(C)(CN)C(N)=O + C → CC(C)CN + CC(N)=O: exchange of groups with methane; 28; 10; -1.7
- CC(C)(CN)CC#N + C → C#N + CCC(C)(C)CN: exchange of groups with methane; 55; 54; -9.4
- CC(C)(CN)CC#N + ClCl → CC(C)(CN)C(Cl)C#N + Cl: chlorination of a saturated carbon; -102; -99; 17.4
- CC(C)(CN)CC#N + O → CC(C)(CN)CC(N)=O: addition of water to the C≡N bond; -71; -21; 3.6
- CC(C)(CN)CC#N + C → CC(C)CC#N + CCN: exchange of groups with methane; 27; 16; -2.8
- CC(C)(CN)CC#N + ClCl → CC(C)(CC#N)C(N)Cl + Cl: chlorination of a saturated carbon; -143; -139; 24.3
- CC(C)(CN)CC(=O)O + CO → COC(=O)CC(C)(C)CN + O: esterification with methanol; -21; -18; 3.2
- CC(C)(CN)CC(=O)O + ClCl → CC(C)(CN)C(Cl)C(=O)O + Cl: chlorination of a saturated carbon; -113; -111; 19.4
- CC(C)(CN)CC(=O)O → CC(C)(C)CN + O=C=O: loss of carbon dioxide; -24; -74; 12.9
- CC(C)(CN)CC(=O)O + C → CC(C)(C)CC(=O)O + CN: exchange of groups with methane; 25; 12; -2.2
- CC(C)(CN)CC(=O)O + ClCl → CC(C)(CC(=O)O)C(N)Cl + Cl: chlorination of a saturated carbon; -139; -137; 23.9
- CC(C)(CN)CC(=O)O + CN → CNC(=O)CC(C)(C)CN + O: condensation of the acid with methylamine; -32; -31; 5.5
- CC(C)(CN)CC(F)(F)F + ClCl → CC(CN)(CCl)CC(F)(F)F + Cl: chlorination of a saturated carbon; -120; -116; 20.4
- CC(C)(CN)CC(F)(F)F + C → CC(C)CC(F)(F)F + CCN: exchange of groups with methane; 18; 6; -1.0
- CC(C)(CN)CC(F)(F)F + C → CC(C)CN + CCC(F)(F)F: exchange of groups with methane; 13; -1; 0.1
- CC(C)(CN)CC(F)(F)F + ClCl → CC(C)(CN)C(Cl)C(F)(F)F + Cl: chlorination of a saturated carbon; -100; -97; 17.0
- CC(C)(CN)CC1CC1 + ClCl → CC(C)(CN)CC1(Cl)CC1 + Cl: chlorination of a saturated carbon; -123; -118; 20.6
- CC(C)(CN)CC1CC1 + [H][H] → CCCCC(C)(C)CN: opening of the three-membered ring with hydrogen; -148; -118; 20.6
- CC(C)(CN)CC1CC1 + C → CC(C)(C)CC1CC1 + CN: exchange of groups with methane; 20; 10; -1.8
- CC(C)(CN)CC1CC1 + ClCl → CC(CN)(CCl)CC1CC1 + Cl: chlorination of a saturated carbon; -123; -121; 21.1
- CC(C)(CN)CC1CC1 + [H][H] → CC(C)CC(C)(C)CN: opening of the three-membered ring with hydrogen; -144; -111; 19.5
- CC(C)(CN)CC1CC1 + C → CC(C)CC1CC1 + CCN: exchange of groups with methane; 21; 8; -1.5
- CC(C)(CN)CC=O + OO → CC(C)(CN)CC(=O)O + O: oxidation of the C(=O)-H group with hydrogen peroxide; -375; -365; 64.0
- CC(C)(CN)CC=O + O → CC(C)(CN)CC(O)O: hydration of the carbonyl group; -35; 17; -3.0
- CC(C)(CN)CC=O + [H][H] → CC(C)(CN)CCO: hydrogenation of the C=O bond; -78; -38; 6.6
- CC(C)(CN)CC=O + CN → CN=CCC(C)(C)CN + O: imine formation with methylamine; -25; -18; 3.2
- CC(C)(CN)CC=O + ClCl → CC(C)(CN)C(Cl)C=O + Cl: chlorination of a saturated carbon; -119; -117; 20.6
- CC(C)(CN)CC=O + C → CC + CC(CN)CC=O: exchange of groups with methane; 18; 11; -1.9
- CC(C)(CN)CC=O + CO → COC(O)CC(C)(C)CN: addition of methanol to the carbonyl group; -54; 3; -0.5
- CC(C)(CN)CC=O + C#N → CC(C)(CN)CC(O)C#N: addition of hydrogen cyanide to the carbonyl group; -69; -17; 2.9
- CC(C)(CN)CCN + ClCl → CC(CN)(CCl)CCN + Cl: chlorination of a saturated carbon; -120; -118; 20.8
- CC(C)(CN)CCN + ClCl → CC(C)(CN)C(Cl)CN + Cl: chlorination of a saturated carbon; -135; -133; 23.2
- CC(C)(CN)CCN + C → CC(C)CN + CCCN: exchange of groups with methane; 19; 5; -0.9
- CC(C)(CN)CCN + C → CC(C)(C)CN + CCN: exchange of groups with methane; 8; -3; 0.6
- CC(C)(CN)CCO + C → CC(C)CCO + CCN: exchange of groups with methane; 33; 16; -2.9
- CC(C)(CN)CCO + C → CC + CC(CN)CCO: exchange of groups with methane; 19; 12; -2.1
- CC(C)(CN)CCO + ClCl → CC(C)(CN)C(Cl)CO + Cl: chlorination of a saturated carbon; -123; -123; 21.6
- CC(C)(CN)CCO → C=CC(C)(C)CN + O: loss of water; 43; -8; 1.4
- CC(C)(CN)CCO → CC(C)(CN)CC=O + [H][H]: loss of hydrogen from the alcohol; 78; 38; -6.6
- CC(C)(CN)CCO + ClCl → CC(CN)(CCl)CCO + Cl: chlorination of a saturated carbon; -117; -115; 20.2